Calculated heats of reaction (isolated molecules, 298.15 K, ±0.7 kcal/mol):

| reaction | type | reaction enthalpy (kcal/mol) | Gibbs energy of reaction (kcal/mol) |
| --- | --- | --- | --- |
| NC(=O)N1CCC(S)CC1=O + ClCl -> NC(=O)N1C(=O)CC(S)CC1Cl + Cl | chlorination of a saturated carbon | -30.4 | -29.7 |
| NC(=O)N1CCC(S)CC1=O + O -> N + O=C(O)N1CCC(S)CC1=O | hydrolysis of the C(=O)-N bond | 1.8 | 2.3 |
| NC(=O)N1CCC(S)CC1=O + ClCl -> NC(=O)N1CCC(S)(Cl)CC1=O + Cl | chlorination of a saturated carbon | -29.2 | -28.1 |
| NC1CCN(C2CC2)C(=O)C1 + [H][H] -> CC(C)N1CCC(N)CC1=O | opening of the three-membered ring with hydrogen | -38.8 | -30.7 |
| NC1CCN(C2CC2)C(=O)C1 + ClCl -> NC1CCN(C2(Cl)CC2)C(=O)C1 + Cl | chlorination of a saturated carbon | -30.8 | -29.9 |
| NC1CCN(C2CC2)C(=O)C1 + [H][H] -> CCCN1CCC(N)CC1=O | opening of the three-membered ring with hydrogen | -37.8 | -30.0 |
| NC1CCN(C2CC2)C(=O)C1 + ClCl -> NC1CCN(C2CC2Cl)C(=O)C1 + Cl | chlorination of a saturated carbon | -28.0 | -27.6 |